# Conformers (computed, isolated molecules, atoms numbered as in the SMILES, hydrogens last, machine-learned potential, ±0.1 kcal/mol)

## C[S@](=O)[C@@H]1CC[C@H]1CN

conformer,shape,energy above the lowest (kcal/mol)
1,C1-S2-C4-C5 -71°; C6-C7-C8-N9 175°; C7-C8-N9-H21 68°; hydrogen bond N9-H···O3 2.26 Å,0.00
2,C1-S2-C4-C5 -172°; C6-C7-C8-N9 180°; C7-C8-N9-H21 61°,0.41
3,C1-S2-C4-C5 171°; C6-C7-C8-N9 58°; C7-C8-N9-H21 -72°,0.69
4,C1-S2-C4-C5 -73°; C6-C7-C8-N9 61°; C7-C8-N9-H21 85°,1.27
5,C1-S2-C4-C5 -74°; C6-C7-C8-N9 -67°; C7-C8-N9-H21 -68°,1.84

## CN(CCl)c1nnn(/C=N\O)n1

conformer,shape,energy above the lowest (kcal/mol)
1,C1-N2-C3-Cl4 67°; C1-N2-C5-N6 -171°; N7-N8-C9-N10 -180°; C9-N10-O11-H19 -1°; hydrogen bond O11-H···N12 1.83 Å,0.00
2,C1-N2-C3-Cl4 -67°; C1-N2-C5-N6 170°; N7-N8-C9-N10 0°; C9-N10-O11-H19 0°; hydrogen bond O11-H···N7 1.83 Å,0.32
3,C1-N2-C3-Cl4 -69°; C1-N2-C5-N6 -18°; N7-N8-C9-N10 0°; C9-N10-O11-H19 0°; hydrogen bond O11-H···N7 1.83 Å,0.52
4,C1-N2-C3-Cl4 66°; C1-N2-C5-N6 -171°; N7-N8-C9-N10 180°; C9-N10-O11-H19 180°,1.29